## Effects of one substituent, calculated (isolated molecules, 298.15 K, ±0.4 kcal/mol)

### Bond dissociation enthalpy

substituent: molecule | product | bond dissociation enthalpy (kcal/mol)
4-chlorophenyl: Clc1ccc(C(Br)CC2CC2)cc1 | Clc1ccc([C](Br)CC2CC2)cc1 + [H] | 88.1
cyano: N#CC(Br)CC1CC1 | N#C[C](Br)CC1CC1 + [H] | 90.1
methyl: CC(Br)CC1CC1 | C[C](Br)CC1CC1 + [H] | 97.5
ethyl: CCC(Br)CC1CC1 | CC[C](Br)CC1CC1 + [H] | 97.8
2-hydroxyethyl: OCCC(Br)CC1CC1 | OCC[C](Br)CC1CC1 + [H] | 99.0
H: BrCCC1CC1 | Br[CH]CC1CC1 + [H] | 99.0

tert-butyl: CC(C)(C)c1ncc(Br)cn1 | CC(C)(C)c1n[c]c(Br)cn1 + [H] | 106.9
isopropyl: CC(C)c1ncc(Br)cn1 | CC(C)c1n[c]c(Br)cn1 + [H] | 107.1
vinyl: C=Cc1ncc(Br)cn1 | C=Cc1n[c]c(Br)cn1 + [H] | 107.2
ethyl: CCc1ncc(Br)cn1 | CCc1n[c]c(Br)cn1 + [H] | 107.3
acetyl: CC(=O)c1ncc(Br)cn1 | CC(=O)c1n[c]c(Br)cn1 + [H] | 107.5
benzyl: Brc1cnc(Cc2ccccc2)nc1 | Brc1[c]nc(Cc2ccccc2)nc1 + [H] | 107.5
methylthio: CSc1ncc(Br)cn1 | CSc1n[c]c(Br)cn1 + [H] | 107.7
carbamoyl: NC(=O)c1ncc(Br)cn1 | NC(=O)c1n[c]c(Br)cn1 + [H] | 107.8
methoxycarbonyl: COC(=O)c1ncc(Br)cn1 | COC(=O)c1n[c]c(Br)cn1 + [H] | 107.8
H: Brc1cncnc1 | Brc1[c]ncnc1 + [H] | 107.9
ethynyl: C#Cc1ncc(Br)cn1 | C#Cc1n[c]c(Br)cn1 + [H] | 107.9
formyl: O=Cc1ncc(Br)cn1 | O=Cc1n[c]c(Br)cn1 + [H] | 108.0
mercapto: Sc1ncc(Br)cn1 | Sc1n[c]c(Br)cn1 + [H] | 108.1
bromo: Brc1cnc(Br)nc1 | Brc1[c]nc(Br)nc1 + [H] | 108.7
chloro: Clc1ncc(Br)cn1 | Clc1n[c]c(Br)cn1 + [H] | 108.7
trifluoromethyl: FC(F)(F)c1ncc(Br)cn1 | FC(F)(F)c1n[c]c(Br)cn1 + [H] | 109.0
methylsulfonyl: CS(=O)(=O)c1ncc(Br)cn1 | CS(=O)(=O)c1n[c]c(Br)cn1 + [H] | 109.0
cyano: N#Cc1ncc(Br)cn1 | N#Cc1n[c]c(Br)cn1 + [H] | 109.1
fluoro: Fc1ncc(Br)cn1 | Fc1n[c]c(Br)cn1 + [H] | 109.3
nitro: O=[N+]([O-])c1ncc(Br)cn1 | O=[N+]([O-])c1n[c]c(Br)cn1 + [H] | 109.5

### Proton affinity

substituent: molecule | product | proton affinity (kcal/mol)
chloro: OC([SiH3])CCl | [OH2+]C([SiH3])CCl | 185.5
bromo: OC([SiH3])CBr | [OH2+]C([SiH3])CBr | 186.3
H: CC(O)[SiH3] | CC([OH2+])[SiH3] | 188.0
ethynyl: C#CCC(O)[SiH3] | C#CCC([OH2+])[SiH3] | 190.5
isopropyl: CC(C)CC(O)[SiH3] | CC(C)CC([OH2+])[SiH3] | 192.4
4-fluorophenyl: OC([SiH3])Cc1ccc(F)cc1 | [OH2+]C([SiH3])Cc1ccc(F)cc1 | 193.1